Calculated positions (Å), displacements from the relaxed shape (Å), forces (eV/Å, ±0.009) and work on the way back, half of force times distance (eV), distorted molecules. Atoms in the order of the SMILES, hydrogens last

## Fc1ccc(/C=C/C=C/C=C\[C@H]2CO2)cc1

atom	x (Å)	y (Å)	z (Å)	dx (Å)	dy (Å)	dz (Å)	Fx (eV/Å)	Fy (eV/Å)	Fz (eV/Å)	work (eV)
F1	2.31	5.52	3.57	-0.01	0.04	0.01	-0.81	-1.40	-0.93	0.03
C2	1.68	4.36	3.06	-0.04	0.00	-0.07	0.76	1.58	4.32	0.17
C3	1.03	3.58	4.06	-0.02	0.02	0.03	-1.14	-3.50	-5.69	0.11
C4	0.39	2.36	3.60	-0.04	-0.05	0.04	5.04	6.55	-2.60	0.32
C5	0.57	2.09	2.19	0.09	0.04	-0.02	-6.03	-6.30	8.38	0.48
C6	-0.14	0.96	1.79	0.04	0.14	0.01	-2.62	-6.93	-2.72	0.55
C7	-0.11	0.21	0.53	0.03	-0.06	-0.03	0.38	3.15	3.67	0.14
C8	-0.78	-1.00	0.29	0.05	-0.04	0.07	-0.37	-0.49	-4.82	0.17
C9	-0.84	-1.53	-1.08	-0.06	0.01	-0.09	-0.70	-0.61	5.53	0.23
C10	-1.53	-2.79	-1.36	-0.04	-0.03	-0.06	0.16	1.98	2.91	0.12
C11	-1.47	-3.42	-2.52	0.00	0.00	-0.04	-0.41	-0.75	-1.12	-0.02
C12	-0.73	-3.02	-3.72	0.00	-0.01	-0.04	-0.58	-0.18	-0.18	0.00
C13	-0.29	-4.00	-4.71	-0.03	0.02	-0.08	0.89	-1.13	1.12	0.07
O14	-1.40	-3.26	-5.00	0.01	-0.02	-0.07	-1.11	0.71	0.10	0.02
C15	1.08	2.82	1.36	-0.08	-0.08	0.03	7.83	9.71	-8.60	0.83
C16	1.78	4.05	1.78	0.00	0.00	0.00	-0.71	-0.98	-2.20	0.00
H17	1.01	3.83	5.02	-0.01	-0.01	-0.06	-0.04	1.35	3.89	0.12
H18	-0.16	1.87	4.24	-0.07	0.10	-0.02	-2.47	-2.85	2.60	0.08
H19	-0.76	0.38	2.59	-0.01	0.07	0.04	1.11	1.18	-1.21	-0.01
H20	0.43	0.72	-0.27	0.00	-0.02	-0.03	0.08	-0.40	-0.24	-0.01
H21	-1.42	-1.41	1.03	-0.01	0.02	0.02	-0.36	-0.51	0.78	0.00
H22	-0.17	-1.09	-1.73	0.03	-0.03	0.04	1.00	0.85	-1.57	0.03
H23	-2.09	-3.20	-0.45	-0.02	-0.01	0.05	0.66	0.39	-1.71	0.05
H24	-2.12	-4.26	-2.55	-0.07	0.07	0.03	-0.07	-0.87	-0.63	0.04
H25	-0.21	-2.10	-3.72	-0.01	-0.03	-0.07	0.26	0.67	0.13	0.02
H26	0.59	-3.81	-5.27	-0.02	0.00	-0.02	0.54	0.16	-0.47	0.00
H27	-0.43	-5.03	-4.40	0.03	0.04	0.03	-0.18	-0.25	-0.33	0.01
H28	1.23	2.70	0.25	0.02	0.04	-0.02	-0.79	-0.56	1.58	0.03
H29	2.32	4.73	1.12	0.01	0.02	0.02	-0.32	-0.54	0.05	0.01

Sum of the work: 3.58 eV. Energy above the relaxed shape: 3.41 eV

## O=C(O)CC(O)(O)[N+](=O)[O-]

atom	x (Å)	y (Å)	z (Å)	dx (Å)	dy (Å)	dz (Å)	Fx (eV/Å)	Fy (eV/Å)	Fz (eV/Å)	work (eV)
O1	0.55	-2.07	0.05	0.00	0.00	0.00	-0.25	0.23	-0.02	0.00
C2	0.24	-1.33	-0.86	0.00	0.00	0.00	-0.10	0.78	-0.51	0.00
O3	0.62	-1.52	-2.12	0.00	0.00	0.00	0.12	-0.22	-0.06	0.00
C4	-0.63	-0.07	-0.77	0.01	0.05	-0.07	-1.11	-4.02	4.64	0.27
C5	-0.47	0.58	0.63	0.00	0.00	0.00	0.05	0.33	-0.77	0.00
O6	-0.47	-0.24	1.72	0.00	0.00	0.00	-0.07	-0.03	-0.38	0.00
O7	-1.40	1.56	0.74	0.00	0.00	0.00	-0.02	0.04	0.09	0.00
N8	0.93	1.29	0.63	0.00	0.00	0.00	-0.01	0.00	0.12	0.00
O9	1.82	0.80	-0.05	0.00	0.00	0.00	0.02	0.03	0.00	0.00
O10	1.05	2.25	1.37	0.00	0.00	0.00	0.04	0.03	0.00	0.00
H11	1.16	-2.32	-2.13	0.00	0.00	0.00	0.00	-0.01	-0.04	0.00
H12	-0.49	0.57	-1.52	0.00	0.00	0.00	0.57	2.35	-2.76	0.00
H13	-1.68	-0.47	-0.73	0.00	0.00	0.00	0.73	0.51	-0.33	0.00
H14	-0.05	-1.08	1.47	0.00	0.00	0.00	0.02	-0.04	0.00	0.00
H15	-1.16	2.10	1.50	0.00	0.00	0.00	-0.01	0.02	0.04	0.00

Sum of the work: 0.27 eV. Energy above the relaxed shape: 0.26 eV

## CC(C)C(=O)/C=C\[C@H](O)c1ccccc1

atom	x (Å)	y (Å)	z (Å)	dx (Å)	dy (Å)	dz (Å)	Fx (eV/Å)	Fy (eV/Å)	Fz (eV/Å)	work (eV)
C1	-1.97	-3.22	0.02	-0.07	-0.01	-0.11	2.26	2.43	0.05	0.09
C2	-1.46	-2.90	1.39	-0.18	0.00	-0.11	5.88	-0.88	4.92	0.80
C3	-0.50	-4.05	2.06	-0.01	0.02	0.02	-3.90	-2.00	-2.84	0.03
C4	-0.36	-1.75	1.45	0.07	-0.10	0.08	-1.16	5.28	-2.40	0.40
O5	0.85	-1.61	1.56	0.06	0.10	0.12	-1.50	-2.75	0.46	0.15
C6	-1.08	-0.27	1.09	0.07	0.11	-0.04	-7.64	-19.51	10.05	1.54
C7	-0.70	0.67	0.60	-0.09	-0.03	0.04	11.36	14.27	-10.52	0.94
C8	0.91	0.83	0.00	0.09	0.02	-0.06	-4.48	-3.26	0.64	0.25
O9	1.62	0.84	1.13	-0.10	-0.07	-0.01	1.86	11.53	-3.47	0.48
C10	0.95	2.03	-0.83	-0.03	0.03	0.02	0.71	-1.49	0.27	0.03
C11	1.89	2.95	-0.54	0.04	-0.09	0.00	1.52	6.49	0.70	0.26
C12	1.93	4.24	-1.35	-0.03	0.10	0.04	-2.77	-5.38	-0.79	0.24
C13	1.14	4.25	-2.56	-0.07	0.05	0.00	1.29	-2.61	4.80	0.11
C14	0.34	3.20	-2.86	-0.01	0.05	0.02	-2.85	-3.05	-1.84	0.08
C15	0.19	2.05	-1.96	-0.05	-0.01	0.07	0.01	2.45	-3.22	0.13
H16	-2.52	-4.08	0.14	0.05	-0.01	-0.07	-2.22	-1.64	-0.13	0.04
H17	-1.06	-3.61	-0.61	0.05	-0.15	-0.03	-1.62	1.54	0.72	0.17
H18	-2.51	-2.24	-0.24	-0.05	0.13	0.03	0.59	-1.98	-0.79	0.16
H19	-2.02	-2.68	2.35	0.08	-0.03	0.16	-0.79	0.19	-1.87	0.18
H20	0.00	-3.91	2.92	0.05	-0.07	-0.09	0.78	1.44	3.05	0.17
H21	0.28	-4.31	1.43	-0.04	0.02	0.07	1.52	-0.28	-1.92	0.10
H22	-1.05	-5.02	2.17	0.09	-0.08	0.02	0.05	0.82	0.02	0.03
H23	-2.13	-0.31	1.38	0.06	0.05	-0.05	-0.36	-0.17	0.22	0.02
H24	-1.26	1.44	0.29	-0.03	-0.14	-0.15	-1.93	2.93	-0.61	0.13
H25	1.08	-0.13	-0.59	0.04	-0.03	-0.07	-0.16	1.12	0.33	0.03
H26	1.69	0.11	1.51	-0.01	0.07	-0.04	0.65	-10.18	4.76	0.45
H27	2.42	2.99	0.46	0.00	0.00	0.09	-0.61	-0.54	-1.63	0.07
H28	2.49	5.08	-1.16	-0.14	0.14	-0.02	1.61	1.52	0.84	0.01
H29	1.37	4.91	-3.24	0.06	-0.14	-0.02	0.56	3.68	-3.18	0.21
H30	-0.26	3.20	-3.95	-0.03	0.01	-0.15	1.63	-0.11	3.15	0.26
H31	-0.35	1.18	-2.30	0.08	-0.07	-0.02	-0.29	0.17	0.23	0.02

Sum of the work: 7.60 eV. Energy above the relaxed shape: 7.50 eV

## O/N=C\C=C/Oc1ccccc1

atom	x (Å)	y (Å)	z (Å)	dx (Å)	dy (Å)	dz (Å)	Fx (eV/Å)	Fy (eV/Å)	Fz (eV/Å)	work (eV)
O1	2.81	-4.22	-0.27	-0.01	0.00	-0.03	0.07	0.39	1.45	0.02
N2	2.18	-3.62	-1.32	-0.01	0.00	0.02	-0.91	1.93	-0.97	0.01
C3	1.65	-2.46	-1.02	0.02	0.05	-0.01	0.55	-2.28	0.83	0.06
C4	1.57	-1.90	0.33	-0.05	0.00	0.03	1.49	-1.31	-1.04	0.05
C5	1.09	-0.70	0.55	0.04	0.02	0.01	-1.62	1.14	0.19	0.02
O6	0.50	0.01	-0.47	-0.01	-0.02	-0.01	0.07	0.09	0.17	0.00
C7	-0.48	0.95	-0.15	-0.03	0.00	-0.03	0.89	-1.34	1.56	0.04
C8	-1.33	0.75	0.97	-0.01	-0.02	0.02	0.69	0.49	-1.47	0.02
C9	-2.27	1.74	1.19	0.01	0.00	-0.02	-1.29	-0.08	1.29	0.02
C10	-2.38	2.89	0.40	0.00	0.02	-0.01	0.77	-0.95	0.17	0.01
C11	-1.48	3.06	-0.65	0.02	0.02	0.01	-0.09	0.08	-0.42	0.00
C12	-0.49	2.08	-0.90	0.05	0.00	0.03	-1.04	1.17	-0.77	0.04
H13	3.17	-5.02	-0.63	-0.02	-0.01	-0.01	0.17	-0.53	-0.43	0.00
H14	1.14	-2.01	-1.83	0.00	0.00	0.00	-0.24	0.37	-0.54	0.00
H15	2.10	-2.45	1.09	0.01	-0.03	-0.03	-0.20	0.18	0.17	0.01
H16	0.99	-0.28	1.54	-0.04	-0.01	0.01	0.16	0.23	0.02	0.00
H17	-1.27	-0.14	1.55	0.00	-0.01	0.00	-0.08	-0.16	0.14	0.00
H18	-2.98	1.56	2.03	-0.01	-0.04	0.00	0.62	0.38	-0.81	0.01
H19	-3.14	3.59	0.64	-0.01	-0.03	0.03	-0.36	0.54	-0.09	0.01
H20	-1.58	3.92	-1.32	-0.01	0.01	-0.03	0.20	-0.31	0.38	0.01
H21	0.16	2.18	-1.76	0.00	-0.01	-0.01	0.12	-0.03	0.18	0.00

Sum of the work: 0.32 eV. Energy above the relaxed shape: 0.33 eV